**Bonds broken and formed, computed (gas phase, 298.15 K, bond dissociation enthalpies in kcal/mol, from a machine-learned potential, ±0.5 kcal/mol)**

CSCS(=O)(=O)NCC=O + CCl -> CS(=O)(=O)NCC=O + CSCCl; broken S-C in CSCS(=O)(=O)NCC=O 66.0, C-Cl in CCl 83.6; formed S-C in CS(=O)(=O)NCC=O 74.8, C-Cl in CSCCl 76.0; ΔH 149.6 - 150.8 = -1.2 kcal/mol